**Calculated proton affinities (isolated molecules, 298.15 K, machine-learned potential, ±0.5 kcal/mol)**

C=CCC1CCC(=O)N1

ion formed: atom; proton affinity (kcal/mol)
- C=CCC1CCC(=[OH+])N1: O; 216.4

CCC(=O)C(=O)O

- CCC(=[OH+])C(=O)O: O; 186.0
- CCC(=O)C(O)=[OH+]: O; 185.2
- CCC(=O)C(=O)[OH2+]: O; 167.8